Relaxed molecules: calculated positions (bohr); atoms in no particular order

atom x y z
N1 -0.316 1.485 3.832
C2 -1.979 -1.137 -2.601
H3 -5.695 -0.771 -0.986
H4 -0.927 -2.897 -8.729
H5 1.371 -1.790 -4.788
C6 -4.547 -2.370 -7.024
H7 -3.357 1.747 1.408
C8 -1.936 -2.404 -7.026
H9 6.145 -0.648 1.108
C10 2.313 0.863 4.306
H11 2.633 3.271 7.585
H12 -7.958 -1.807 -4.946
H13 3.895 4.416 2.812
C14 -4.624 -1.171 -2.680
C15 -1.476 0.952 1.560
C16 -0.547 -0.476 -0.328
F17 -5.794 -2.972 -9.158
H18 4.783 0.729 7.548
H19 7.183 2.551 0.171
H20 2.559 -1.140 3.861
C21 -0.674 -1.789 -4.808
H22 -0.934 3.056 4.705
H23 1.551 0.177 8.252
C24 4.112 2.377 2.704
C25 2.853 1.278 7.101
H26 1.383 -1.139 -0.248
C27 5.907 1.381 1.252
C28 -5.920 -1.768 -4.883

Bonds of each atom but hydrogen, with their lengths:
N1: C10 2.743, C15 2.606, H22 1.901
C2: C14 2.646, C16 2.767, C21 2.646
C6: C8 2.611, F17 2.544, C28 2.614
C8: H4 2.040, C6 2.611, C21 2.625
C10: N1 2.743, H20 2.067, C24 2.845, C25 2.877
C14: C2 2.646, H3 2.044, C28 2.625
C15: N1 2.606, H7 2.048, C16 2.543
C16: C2 2.767, C15 2.543, H26 2.042
F17: C6 2.544
C21: C2 2.646, H5 2.045, C8 2.625
C24: C10 2.845, H13 2.053, C27 2.514
C25: C10 2.877, H11 2.063, H18 2.056, H23 2.057
C27: H9 2.048, H19 2.041, C24 2.514
C28: C6 2.614, H12 2.039, C14 2.625

Double bonds: C15=C16, C24=C27
Aromatic bonds: C2:C14, C2:C21, C6:C8, C6:C28, C8:C21, C14:C28

C10 [C@@H]: H20, C25, N1 clockwise seen from C24
C15=C16 E: N1 and C2 on opposite sides

SMILES: C=C[C@@H](C)N/C=C/c1ccc(F)cc1

Atoms in the order of the SMILES: C27, C24, C10, C25, N1, C15, C16, C2, C14, C28, C6, F17, C8, C21


atom x y z
H1 -1.111 -1.276 3.855
C2 3.321 0.108 1.673
H3 6.055 -2.564 -2.118
C4 -1.399 0.045 2.319
H5 3.822 -6.672 -0.383
H6 2.815 -2.403 -2.893
H7 4.703 1.210 0.613
H8 -5.426 0.037 2.737
O9 4.147 -5.958 -2.033
C10 -4.259 2.447 -0.313
H11 1.838 3.390 -2.045
H12 -6.929 3.856 -2.676
C13 0.252 2.644 -0.988
H14 -2.472 4.695 -3.179
H15 3.682 0.334 3.687
C16 3.592 -2.658 1.039
C17 4.189 -3.344 -1.667
O18 3.276 -4.319 2.589
N19 -6.699 3.261 -0.885
C20 0.684 0.973 0.998
C21 -3.834 0.770 1.682
H22 -8.071 2.047 -0.375
C23 -2.181 3.382 -1.640

Bonds of each atom but hydrogen, with their lengths:
C2: H7 2.061, H15 2.059, C16 2.851, C20 2.856
C4: H1 2.046, C20 2.635, C21 2.619
O9: H5 1.827, C17 2.640
C10: N19 2.635, C21 2.641, C23 2.637
C13: H11 2.047, C20 2.631, C23 2.625
C16: C2 2.851, C17 2.855, O18 2.294
C17: H3 2.072, H6 2.068, O9 2.640, C16 2.855
O18: C16 2.294
N19: C10 2.635, H12 1.901, H22 1.902
C20: C2 2.856, C4 2.635, C13 2.631
C21: C4 2.619, H8 2.046, C10 2.641
C23: C10 2.637, C13 2.625, H14 2.044

Double bond: C16=O18
Aromatic bonds: C4:C20, C4:C21, C10:C21, C10:C23, C13:C20, C13:C23

SMILES: Nc1ccc(CC(=O)CO)cc1

Atoms in the order of the SMILES: N19, C10, C21, C4, C20, C2, C16, O18, C17, O9, C13, C23


atom x y z
H1 1.192 9.035 -1.689
F2 -1.404 -10.493 0.376
H3 4.352 -2.792 1.564
C4 -0.219 -6.436 -1.012
H5 -3.020 -0.669 -1.019
H6 -2.197 7.334 2.684
C7 -0.733 -9.139 -1.662
H8 -1.662 10.499 -0.774
C9 -0.225 3.113 1.176
H10 0.664 8.984 3.044
H11 3.093 1.242 1.781
C12 2.089 -5.780 0.063
H13 -3.832 -5.095 -2.235
N14 1.005 5.270 1.928
H15 3.524 -7.201 0.365
F16 -2.602 -9.377 -3.346
C17 2.550 -3.298 0.737
C18 -0.647 8.708 -0.817
O19 -2.479 3.045 0.746
C20 -0.355 7.660 1.841
C21 -1.599 -2.092 -0.726
F22 1.309 -10.278 -2.634
C23 -2.043 -4.591 -1.395
C24 0.717 -1.431 0.351
H25 -1.706 7.390 -1.983
H26 2.875 5.354 1.605
N27 1.361 1.039 1.028

Bonds of each atom but hydrogen, with their lengths:
F2: C7 2.537
C4: C7 2.827, C12 2.629, C23 2.623
C7: F2 2.537, C4 2.827, F16 2.527, F22 2.532
C9: N14 2.594, O19 2.296, N27 2.615
C12: C4 2.629, H15 2.042, C17 2.613
N14: C9 2.594, C20 2.751, H26 1.900
F16: C7 2.527
C17: H3 2.046, C12 2.613, C24 2.645
C18: H1 2.061, H8 2.059, C20 2.872, H25 2.054
O19: C9 2.296
C20: H6 2.052, H10 2.059, N14 2.751, C18 2.872
C21: H5 2.032, C23 2.625, C24 2.638
F22: C7 2.532
C23: C4 2.623, H13 2.040, C21 2.625
C24: C17 2.645, C21 2.638, N27 2.641
N27: C9 2.615, H11 1.899, C24 2.641

Double bond: C9=O19
Aromatic bonds: C4:C12, C4:C23, C12:C17, C17:C24, C21:C23, C21:C24

SMILES: CCNC(=O)Nc1ccc(C(F)(F)F)cc1

Atoms in the order of the SMILES: C18, C20, N14, C9, O19, N27, C24, C21, C23, C4, C7, F2, F22, F16, C12, C17


atom x y z
C1 0.022 2.322 -0.222
N2 0.100 2.629 -2.959
H3 -7.723 -0.695 -1.643
H4 3.997 2.833 0.520
C5 4.941 -2.482 2.210
H6 1.040 1.147 -3.721
H7 -0.568 4.129 0.583
H8 6.484 -1.274 2.846
O9 -1.984 -0.658 2.552
H10 -6.255 -1.752 1.238
C11 2.482 1.535 1.059
H12 -3.697 1.124 -2.819
H13 5.674 -4.210 1.383
H14 1.025 4.232 -3.429
H15 3.789 -2.930 3.860
N16 -3.995 0.289 -1.132
O17 2.653 -2.067 -1.641
C18 -2.053 0.458 0.544
H19 2.284 1.643 3.105
C20 -6.012 -1.424 -0.772
F21 -5.509 -3.736 -1.902
C22 3.303 -1.114 0.344

Bonds of each atom but hydrogen, with their lengths:
C1: N2 2.755, H7 2.064, C11 2.883, C18 2.893
N2: C1 2.755, H6 1.913, H14 1.909
C5: H8 2.060, H13 2.051, H15 2.062, C22 2.835
O9: C18 2.298
C11: C1 2.883, H4 2.067, H19 2.058, C22 2.864
N16: H12 1.906, C18 2.571, C20 2.671
O17: C22 2.296
C18: C1 2.893, O9 2.298, N16 2.571
C20: H3 2.054, H10 2.051, N16 2.671, F21 2.622
F21: C20 2.622
C22: C5 2.835, C11 2.864, O17 2.296

Double bonds: O9=C18, O17=C22

C1 [C@@H]: H7, N2, C18 clockwise seen from C11

SMILES: CC(=O)C[C@@H](N)C(=O)NCF

Atoms in the order of the SMILES: C5, C22, O17, C11, C1, N2, C18, O9, N16, C20, F21